Computed reaction enthalpies from bond strengths (gas phase, 298.15 K, bond dissociation enthalpies in kJ/mol, machine-learned potential, ±1.9 kJ/mol)

NC(O)([SiH3])COc1ccccc1 + [H][H] → O + NC([SiH3])COc1ccccc1: ΔH -58.2 kJ/mol
  broken: O-C in NC(O)([SiH3])COc1ccccc1 357.8, H-H in [H][H] 435.4
  formed: O-H in O 496.4, C-H in NC([SiH3])COc1ccccc1 355.0

NC(O)CCCO + ClCl → OCCl + NC(O)CCCl: ΔH -96.9 kJ/mol
  broken: C-C in NC(O)CCCO 367.4, Cl-Cl in ClCl 242.0
  formed: C-Cl in OCCl 348.1, C-Cl in NC(O)CCCl 358.2

NC(O)CF + N → NC(N)O + CF: ΔH 21.7 kJ/mol
  broken: C-C in NC(O)CF 375.0, N-H in N 448.6
  formed: C-N in NC(N)O 379.2, C-H in CF 422.7

NC(O)CS + N → NN + OCCS: ΔH 149.1 kJ/mol
  broken: N-C in NC(O)CS 367.9, N-H in N 448.6
  formed: N-N in NN 273.5, C-H in OCCS 393.9